Geometry and vibrations, calculated (gas phase, Å, at the energy minimum):

C=C[C@@H](OC/C=C\C(F)F)c1ccc(C#N)cc1, C14H13F2NO:

31
C=C[C@@H](OC/C=C\C(F)F)c1ccc(C#N)cc1 C14H13F2NO
H 0.4408 -1.6828 3.1891
C -0.7811 0.6423 -0.4360
C 1.8817 -2.3173 1.8564
H -4.0308 0.0215 -1.2065
O 1.3669 0.4139 0.6802
C -3.2541 1.9172 -0.5655
N -5.5568 3.1045 -0.6645
C 0.5702 -0.0406 -0.4120
H 1.4767 -1.6906 -2.3990
H 0.4189 -1.1232 -0.3454
H 2.2379 -0.3704 -3.4460
F 2.4414 -2.9592 -0.3121
H 2.9809 -1.1594 0.3613
C -1.9149 -0.0621 -0.8316
C 1.3387 0.2756 -1.6584
H -1.8319 -1.1103 -1.0874
C -4.5286 2.5732 -0.6219
C -0.8931 1.9929 -0.1061
H 1.3612 0.6901 2.6693
H 1.8815 -3.3076 2.2946
C -2.1219 2.6315 -0.1662
C 1.0626 -1.3886 2.3501
F 4.0564 -2.6534 1.1257
H -2.2139 3.6763 0.0922
C 0.8601 0.0441 1.9465
C 2.8462 -2.1688 0.7314
H -0.2098 0.2692 2.0086
H -0.0133 2.5359 0.2106
C 1.7012 -0.6436 -2.5495
H 1.5768 1.3227 -1.8067
C -3.1499 0.5671 -0.9014

Vibrational wavenumbers, cm⁻¹: 21, 29, 41, 54, 62, 88, 99, 106, 142, 169, 215, 222, 258, 282, 328, 373, 383, 406, 420, 434, 494, 499, 539, 558, 569, 587, 649, 657, 742, 743, 761, 769, 845, 857, 866, 900, 952, 961, 978, 994, 996, 1008, 1011, 1039, 1042, 1066, 1094, 1124, 1131, 1158, 1183, 1195, 1218, 1231, 1269, 1290, 1312, 1317, 1326, 1340, 1361, 1381, 1402, 1420, 1444, 1462, 1466, 1492, 1544, 1615, 1659, 1695, 1731, 2281, 3013, 3026, 3075, 3147, 3151, 3165, 3171, 3182, 3183, 3192, 3209, 3210, 3247
Zero-point energy: 630.0 kJ/mol
Entropy at 298.15 K (vibrations below 60 cm^-1 counted as 60): 563.1 J/(mol K)
Rotational constants (GHz): 1.007, 0.186, 0.175

C=C[C@@H](OC/C=C/C(F)F)c1ccccc1, C13H14F2O:

30
C=C[C@@H](OC/C=C/C(F)F)c1ccccc1 C13H14F2O
C 1.7344 0.0639 -0.4025
F 3.8884 3.6960 1.6328
C -1.4031 -2.0487 -1.2955
H -3.3265 2.1387 -1.8550
H 4.4432 1.8440 2.1062
H -2.7541 -3.8348 1.2476
F 3.0350 2.5843 3.3014
C -1.0572 -0.8901 -0.6075
C 2.5123 1.8729 1.1350
C 2.7120 0.7138 0.5150
H -1.1918 -2.1228 -2.3549
C 3.5369 2.4448 2.0416
C -2.2830 -3.0123 0.7285
C -2.7063 1.3053 -1.5596
C -1.3273 -0.7989 0.7576
C -1.9334 -1.8572 1.4230
H 3.6386 0.1710 0.6702
H -2.1357 -1.7813 2.4821
H -0.9119 2.2628 -2.0764
H -1.0524 0.1013 1.2902
H 1.6016 2.4400 1.0027
H 1.4523 -0.9148 0.0041
C -2.0194 -3.1065 -0.6327
H 0.0277 -0.1059 -2.2626
C -1.3831 1.3696 -1.6838
H -2.2861 -4.0022 -1.1758
H 2.2064 -0.1164 -1.3777
O 0.6021 0.8855 -0.5561
C -0.4207 0.2710 -1.3318
H -3.1989 0.4270 -1.1660

Vibrational wavenumbers, cm⁻¹: 14, 33, 40, 60, 83, 103, 105, 127, 193, 225, 238, 246, 279, 374, 410, 426, 441, 443, 475, 566, 579, 605, 626, 659, 713, 725, 776, 805, 846, 865, 931, 956, 959, 990, 992, 998, 1009, 1018, 1021, 1046, 1048, 1056, 1082, 1094, 1098, 1117, 1166, 1173, 1183, 1195, 1230, 1270, 1272, 1308, 1323, 1324, 1339, 1349, 1373, 1388, 1426, 1435, 1454, 1488, 1507, 1531, 1635, 1653, 1693, 1740, 2962, 2976, 3010, 3098, 3151, 3152, 3169, 3169, 3182, 3191, 3199, 3208, 3209, 3245
Zero-point energy: 633.3 kJ/mol
Entropy at 298.15 K (vibrations below 60 cm^-1 counted as 60): 530.2 J/(mol K)
Rotational constants (GHz): 0.911, 0.226, 0.206

C=C[C@@H](OC/C=C/C(N)=O)C1CCC1, C11H17NO2:

31
C=C[C@@H](OC/C=C/C(N)=O)C1CCC1 C11H17NO2
H 3.8231 2.7359 -1.1852
H 1.8101 1.7078 -0.6911
H 1.2151 -4.1560 0.2620
C 0.4689 -2.3910 -0.7958
C -0.0358 2.6939 -0.8575
H -3.0892 -0.1227 3.2022
H -0.2638 -2.1992 -1.5806
H -1.7552 -0.7936 -0.1659
H -0.5220 3.6163 -1.1541
C -0.9156 -0.5936 0.5160
H -0.7129 -0.0074 2.6236
C -1.4545 -0.2748 1.8777
H -0.5759 -3.5330 1.8995
H -1.6516 1.3398 -1.1042
C -0.6412 -3.1724 0.8758
H 3.9888 4.3292 -1.8381
H 0.8372 -1.5966 1.2039
C -2.7455 -0.3288 2.1990
O -0.1370 0.4793 -0.0001
C -0.9089 1.6069 -0.3400
N 3.4040 3.5617 -1.5650
H -1.6840 -3.2017 0.5567
C 0.2894 -3.7996 -0.1865
O 1.5492 4.8196 -1.8443
H -1.4690 1.9732 0.5286
H 1.4541 -2.1047 -1.1538
C -0.0113 -1.8016 0.5475
H -0.1206 -4.5813 -0.8213
C 2.0595 3.7707 -1.4948
H -3.4934 -0.5882 1.4605
C 1.2881 2.6118 -0.9749

Vibrational wavenumbers, cm⁻¹: 19, 39, 55, 65, 76, 103, 126, 132, 150, 159, 211, 221, 241, 293, 347, 390, 441, 454, 472, 555, 582, 641, 671, 699, 721, 786, 818, 844, 905, 911, 935, 939, 948, 964, 983, 988, 1000, 1021, 1047, 1050, 1076, 1093, 1116, 1162, 1169, 1204, 1207, 1238, 1251, 1257, 1260, 1269, 1272, 1289, 1304, 1316, 1316, 1342, 1390, 1401, 1433, 1463, 1482, 1490, 1505, 1517, 1627, 1691, 1716, 1760, 2966, 2973, 3010, 3053, 3055, 3062, 3069, 3117, 3124, 3135, 3140, 3151, 3170, 3190, 3235, 3614, 3755
Zero-point energy: 696.4 kJ/mol
Entropy at 298.15 K (vibrations below 60 cm^-1 counted as 60): 533.1 J/(mol K)
Rotational constants (GHz): 1.137, 0.284, 0.239

C=C[C@@H](OC/C=C\C(N)=O)C1CCC1, C11H17NO2:

31
C=C[C@@H](OC/C=C\C(N)=O)C1CCC1 C11H17NO2
H 1.7404 -1.5365 1.7706
H 2.3989 1.1465 3.0991
H 3.4731 0.2480 2.0135
H 1.1851 -1.0261 3.3748
C -1.4553 -1.4560 1.2800
C -0.1034 0.1969 -3.0625
H 1.4178 2.1097 1.0101
H -2.1604 -1.0023 1.9689
O -1.1852 0.5137 -0.0868
C -1.4629 -2.7717 1.0736
C 1.5640 1.0344 1.0789
H 0.4685 -0.3206 -3.8208
H -0.3351 1.9174 -1.0919
H -2.6113 -0.7036 -0.9611
C 1.4375 -0.6806 2.3754
H 1.8993 0.6580 0.1113
H 0.1362 -1.0796 -0.0819
C 0.1439 1.6690 -3.0883
H -2.1546 -3.4223 1.5885
H -0.7650 -3.2317 0.3855
C 0.3985 0.1766 1.6203
C 2.4360 0.4896 2.2318
C -1.8813 0.0550 -1.2465
O 0.5790 2.1846 -4.1057
H -2.4146 0.9283 -1.6168
C -0.9664 -0.4970 -2.3101
N -0.1465 2.3784 -1.9703
C -0.4927 -0.5184 0.6208
H -1.0281 -1.5635 -2.4928
H -0.2147 0.7519 2.3169
H 0.0992 3.3517 -1.9847

Vibrational wavenumbers, cm⁻¹: 21, 30, 65, 75, 82, 93, 140, 146, 185, 238, 258, 303, 338, 378, 398, 441, 466, 478, 486, 535, 631, 669, 691, 702, 740, 786, 817, 826, 884, 908, 922, 938, 948, 952, 964, 982, 997, 1014, 1022, 1064, 1081, 1104, 1111, 1142, 1169, 1204, 1208, 1240, 1248, 1260, 1262, 1273, 1290, 1306, 1308, 1328, 1350, 1371, 1404, 1411, 1438, 1465, 1482, 1490, 1508, 1517, 1644, 1677, 1691, 1745, 2996, 3054, 3054, 3054, 3062, 3070, 3114, 3117, 3121, 3135, 3139, 3153, 3154, 3193, 3235, 3504, 3689
Zero-point energy: 700.9 kJ/mol
Entropy at 298.15 K (vibrations below 60 cm^-1 counted as 60): 511.9 J/(mol K)
Rotational constants (GHz): 0.929, 0.448, 0.341

C=C[C@@H](OC/C=C/C(N)=O)[S@@](C)=O, C8H13NO3S:

26
C=C[C@@H](OC/C=C/C(N)=O)[S@@](C)=O C8H13NO3S
C -2.2196 2.3001 1.3558
C 2.0894 -0.9236 -1.3444
C -1.8084 0.6834 -0.4859
O -0.3087 -0.9008 -1.4857
H 3.1361 -1.8323 -2.9219
H 1.9630 -1.5979 2.6914
C 0.7909 -0.6220 -0.6685
H -2.5875 1.5538 3.1951
C 2.0555 -1.1891 1.6885
H -1.1152 2.6794 -0.4907
N -2.2757 1.3028 2.2745
H 2.1035 -0.1023 1.7364
C -1.1555 0.2288 -1.7464
S 0.5607 -1.6923 0.8274
H 1.2911 -2.0264 -2.9442
O -2.6023 3.4389 1.5648
C 2.1775 -1.6394 -2.4643
H -1.7312 0.4609 2.1497
H -0.5750 1.0333 -2.2056
H 2.9296 -1.6080 1.1960
H -2.3713 -0.0708 0.0484
O -0.5595 -1.1066 1.6123
H -1.8795 -0.1395 -2.4699
C -1.6501 1.8993 0.0375
H 2.9814 -0.5288 -0.8753
H 0.7608 0.3990 -0.2749

Vibrational wavenumbers, cm⁻¹: 38, 48, 65, 78, 110, 116, 153, 178, 208, 232, 238, 264, 302, 344, 355, 377, 381, 417, 479, 557, 573, 590, 622, 652, 700, 729, 812, 862, 916, 924, 951, 967, 970, 994, 1003, 1020, 1028, 1076, 1087, 1112, 1142, 1158, 1209, 1254, 1309, 1321, 1330, 1334, 1380, 1393, 1400, 1444, 1460, 1475, 1506, 1646, 1683, 1701, 1759, 3029, 3034, 3045, 3116, 3150, 3160, 3163, 3174, 3179, 3189, 3260, 3518, 3693
Zero-point energy: 545.1 kJ/mol
Entropy at 298.15 K (vibrations below 60 cm^-1 counted as 60): 510.2 J/(mol K)
Rotational constants (GHz): 1.108, 0.426, 0.349